Electron affinities of radicals, calculated (gas phase, 298.15 K, from a machine-learned potential, ±2 kJ/mol)

radical: anion, electron affinity (kJ/mol)
[C]#CCCCCCSC: [C-]#CCCCCCSC, 302
[C]#CCCCCC[N+](=O)[O-]: [C-]#CCCCCC[N+](=O)[O-], 311
C=CCCCC[CH]C(N)=O: C=CCCCC[CH-]C(N)=O, 149
C=CCCCCCC([NH])=O: C=CCCCCCC([NH-])=O, 285
C=CCCCC[CH]S(C)(=O)=O: C=CCCCC[CH-]S(C)(=O)=O, 201
[CH2]S(=O)(=O)CCCCCC=C: C=CCCCCCS([CH2-])(=O)=O, 219
[CH2]C(=O)CCCCCBr: [CH2-]C(=O)CCCCCBr, 199
CC(=O)[CH]CCCCBr: CC(=O)[CH-]CCCCBr, 201
[CH2]C(=O)CCCCCC(N)=O: [CH2-]C(=O)CCCCCC(N)=O, 252
CC(=O)[CH]CCCCC(N)=O: CC(=O)[CH-]CCCCC(N)=O, 239
CC(=O)CCCC[CH]C(N)=O: CC(=O)CCCC[CH-]C(N)=O, 174
CC(=O)CCCCCC([NH])=O: CC(=O)CCCCCC([NH-])=O, 293
[CH2]C(=O)CCCCCC1CC1: [CH2-]C(=O)CCCCCC1CC1, 193
CC(=O)[CH]CCCCC1CC1: CC(=O)[CH-]CCCCC1CC1, 176